# Electron affinities of radicals (calculated, isolated molecules, 298.15 K, machine-learned potential, ±0.5 kcal/mol)

radical: anion | electron affinity (kcal/mol)
- O=C[C]1CC1C1CCC1: O=C[C-]1CC1C1CCC1 | 43.9